Reaction thermochemistry (computed, gas phase, 298.15 K, ±3 kJ/mol)

reaction	type	heat of reaction (kJ/mol)	Gibbs energy of reaction (kJ/mol)
Oc1nc(Cl)cs1 + O[N+](=O)[O-] → O=[N+]([O-])c1sc(O)nc1Cl + O	nitration of the aromatic ring with nitric acid	-91.1	-85.4
Oc1nc(Cl)cs1 + ClCl → Oc1nc(Cl)c(Cl)s1 + Cl	chlorination of the aromatic ring	-98.9	-97.3
C1COC2CCNC2C1 + ClCl → ClC12CCNC1CCCO2 + Cl	chlorination of a saturated carbon	-151.2	-148.5
C1COC2CCNC2C1 + ClCl → ClC1CCOC2CCNC12 + Cl	chlorination of a saturated carbon	-134.4	-131.4